## Vibrations (calculated, isolated molecules, harmonic)

### N[C@H]1C[C@H]2CC[C@H](CC[C@H](CCl)C3CCNCC3)CC[C@@H]2[C@H](N)C1, C20H38ClN3

Harmonic vibrations (cm^-1): 11, 17, 32, 37, 52, 72, 81, 103, 112, 143, 158, 171, 180, 195, 224, 232, 236, 246, 251, 278, 297, 316, 325, 341, 347, 365, 378, 389, 414, 420, 423, 456, 465, 475, 495, 500, 542, 565, 589, 592, 628, 673, 710, 767, 778, 798, 810, 814, 830, 837, 853, 866, 886, 894, 901, 907, 910, 921, 924, 951, 953, 967, 969, 978, 1003, 1020, 1023, 1030, 1040, 1048, 1065, 1068, 1086, 1096, 1109, 1115, 1120, 1123, 1127, 1130, 1136, 1140, 1149, 1161, 1176, 1189, 1191, 1201, 1221, 1229, 1236, 1244, 1255, 1261, 1270, 1288, 1294, 1296, 1300, 1307, 1312, 1316, 1328, 1332, 1339, 1345, 1346, 1356, 1368, 1370, 1374, 1376, 1381, 1384, 1386, 1390, 1392, 1396, 1399, 1401, 1405, 1412, 1416, 1419, 1422, 1431, 1473, 1478, 1483, 1488, 1489, 1490, 1494, 1495, 1498, 1499, 1500, 1502, 1507, 1510, 1655, 1656, 2945, 2976, 2980, 2989, 2994, 2995, 2998, 3002, 3006, 3010, 3012, 3017, 3022, 3023, 3025, 3032, 3039, 3039, 3042, 3052, 3057, 3061, 3064, 3070, 3072, 3077, 3079, 3082, 3085, 3088, 3095, 3110, 3165, 3479, 3493, 3503, 3566, 3576
Zero-point energy: 359.9 kcal/mol
Entropy at 298.15 K (vibrations below 60 cm^-1 counted as 60): 686.3 J/(mol K)
Rotational constants (GHz): 0.571, 0.074, 0.072

### N[C@H]1C[C@H]2CC[C@H](CC[C@H](CCl)C3CCNCC3)CC[C@@H]2[C@@H](N)C1, C20H38ClN3

Harmonic vibrations (cm^-1): 12, 18, 22, 39, 62, 68, 78, 97, 124, 137, 167, 170, 179, 211, 231, 237, 243, 255, 266, 278, 287, 302, 320, 328, 346, 364, 390, 415, 418, 424, 436, 448, 468, 469, 480, 508, 534, 542, 549, 568, 606, 609, 710, 753, 768, 796, 814, 824, 830, 848, 862, 874, 880, 881, 888, 899, 921, 929, 950, 955, 973, 981, 983, 986, 1009, 1023, 1032, 1046, 1047, 1050, 1078, 1084, 1087, 1100, 1110, 1119, 1122, 1124, 1130, 1132, 1140, 1152, 1153, 1170, 1175, 1183, 1187, 1202, 1220, 1228, 1243, 1254, 1265, 1269, 1273, 1278, 1289, 1295, 1298, 1305, 1309, 1320, 1321, 1324, 1335, 1342, 1346, 1354, 1363, 1370, 1374, 1375, 1381, 1383, 1386, 1390, 1393, 1397, 1399, 1402, 1405, 1407, 1417, 1424, 1428, 1432, 1472, 1478, 1481, 1487, 1489, 1490, 1493, 1495, 1498, 1499, 1500, 1501, 1509, 1516, 1657, 1658, 2922, 2981, 2985, 2993, 2995, 2995, 2996, 2998, 3001, 3004, 3006, 3011, 3014, 3016, 3018, 3022, 3024, 3027, 3044, 3046, 3047, 3053, 3056, 3058, 3067, 3074, 3077, 3079, 3086, 3089, 3104, 3106, 3160, 3480, 3498, 3501, 3566, 3582
Zero-point energy: 359.8 kcal/mol
Entropy at 298.15 K (vibrations below 60 cm^-1 counted as 60): 686.6 J/(mol K)
Rotational constants (GHz): 0.359, 0.090, 0.078

### N#CC/C=C/[C@H]1C[C@@H]1CCO, C9H13NO

Harmonic vibrations (cm^-1): 28, 46, 79, 88, 143, 160, 195, 249, 275, 345, 352, 363, 372, 427, 448, 527, 574, 776, 815, 852, 865, 903, 923, 937, 945, 985, 989, 1024, 1060, 1077, 1094, 1105, 1122, 1156, 1190, 1224, 1236, 1241, 1265, 1294, 1327, 1331, 1348, 1391, 1396, 1424, 1452, 1471, 1479, 1504, 1516, 1722, 2296, 3008, 3028, 3054, 3076, 3105, 3106, 3127, 3135, 3142, 3163, 3168, 3233, 3830
Zero-point energy: 128.1 kcal/mol
Entropy at 298.15 K (vibrations below 60 cm^-1 counted as 60): 456.3 J/(mol K)
Rotational constants (GHz): 1.661, 0.518, 0.415

### N#CC/C=C\[C@H]1C[C@@H]1CCO, C9H13NO

Harmonic vibrations (cm^-1): 42, 48, 92, 103, 147, 174, 212, 260, 307, 346, 357, 375, 382, 457, 512, 562, 593, 735, 793, 852, 864, 908, 919, 931, 944, 989, 993, 1003, 1044, 1060, 1078, 1107, 1112, 1154, 1175, 1230, 1237, 1257, 1284, 1287, 1318, 1321, 1347, 1365, 1425, 1452, 1465, 1470, 1478, 1505, 1525, 1708, 2291, 3009, 3029, 3052, 3071, 3078, 3125, 3138, 3142, 3145, 3185, 3195, 3230, 3826
Zero-point energy: 128.4 kcal/mol
Entropy at 298.15 K (vibrations below 60 cm^-1 counted as 60): 446.6 J/(mol K)
Rotational constants (GHz): 1.399, 0.888, 0.590